## Isomers, computed (isolated molecules, 298.15 K, from a machine-learned potential, ±0.2 kcal/mol)

### C8H16N2O

| isomer | relative enthalpy (kcal/mol) |
| --- | --- |
| CC(C)(C)N1C[C@H]2ONC[C@H]21 | 0.0 |
| CC(C)(C)N1C[C@H]2ONC[C@@H]21 | 35.2 |

### C7H12O3S

| isomer | relative enthalpy (kcal/mol) |
| --- | --- |
| CS[C@H]1C(=O)OC[C@@H]1CCO | 0.0 |
| CS[C@H]1C(=O)OC[C@H]1CCO | 0.2 |

### C9H14O2

| isomer | relative enthalpy (kcal/mol) |
| --- | --- |
| COC/C=C/C(=O)CC1CC1 | 0.0 |
| COC/C=C\C(=O)CC1CC1 | 0.8 |

### C8H11NOS2

| isomer | relative enthalpy (kcal/mol) |
| --- | --- |
| C/N=C(\Cc1cccs1)[S@](C)=O | 0.0 |
| C/N=C(/Cc1cccs1)[S@](C)=O | 0.7 |

### C8H16OS2

| isomer | relative enthalpy (kcal/mol) |
| --- | --- |
| C[C@H]1C[C@@H](CO)CCS[C@H]1S | 0.0 |
| C[C@H]1C[C@H](CO)CCS[C@@H]1S | 0.0 |
| C[C@H]1C[C@@H](CO)CCS[C@@H]1S | 0.6 |
| C[C@H]1C[C@H](CO)CCS[C@H]1S | 0.9 |

### C7H13ClOS

| isomer | relative enthalpy (kcal/mol) |
| --- | --- |
| C=CCCC[C@H](Cl)[S@@](C)=O | 0.0 |
| C=CCCC[C@H](Cl)[S@](C)=O | 0.9 |